Conformers of CC(=O)c1c(CO)ncnc1OCc1ncc(S(C)(=O)=O)[nH]1 (computed, gas phase, atoms numbered as in the SMILES, hydrogens last, ±0.4 kJ/mol)

conformer,shape,energy above the lowest (kJ/mol)
1,C1-C2-C4-C5 147°; C4-C5-C6-O7 -161°; C5-C6-O7-H28 -23°; N10-C11-O12-C13 -7°; C11-O12-C13-C14 84°; hydrogen bond O7-H···N8 2.01 Å; hydrogen bond N22-H···N10 2.23 Å,0.00
2,C1-C2-C4-C5 -142°; C4-C5-C6-O7 -77°; C5-C6-O7-H28 72°; N10-C11-O12-C13 -4°; C11-O12-C13-C14 81°; hydrogen bond O7-H···O3 1.97 Å; hydrogen bond N22-H···N10 2.22 Å,0.06
3,C1-C2-C4-C5 149°; C4-C5-C6-O7 -161°; C5-C6-O7-H28 -24°; N10-C11-O12-C13 -4°; C11-O12-C13-C14 82°; hydrogen bond O7-H···N8 2.02 Å; hydrogen bond N22-H···N10 2.24 Å,0.76
4,C1-C2-C4-C5 -139°; C4-C5-C6-O7 39°; C5-C6-O7-H28 -86°; N10-C11-O12-C13 -7°; C11-O12-C13-C14 83°; hydrogen bond O7-H···O3 2.05 Å; hydrogen bond N22-H···N10 2.22 Å,4.67